# Computed reaction energies (isolated molecules, 298.15 K, ±0.03 eV)

reaction	type	heat of reaction (eV)
NS(=O)(=O)CC1(Cl)CC2SCOC2N1C(F)F = NS(=O)(=O)C=C1CC2SCOC2N1C(F)F + Cl (hydrogen chloride)	loss of hydrogen chloride	0.595
NS(=O)(=O)CC1(Cl)CC2SCOC2N1C(F)F + C (methane) = CC1(Cl)CC2SCOC2N1C(F)F + CS(N)(=O)=O	exchange of groups with methane	0.025
CCCC(=O)SCN + ClCl (chlorine) = NCSC(=O)CCCCl + Cl (hydrogen chloride)	chlorination of a saturated carbon	-1.156
COCOC(=O)C(O)OC(C)=O + O (water) = CC(=O)OC(O)C(=O)O + COCO	hydrolysis of the C(=O)-O bond	0.012
COCOC(=O)C(O)OC(C)=O + O (water) = CC(=O)O (acetic acid) + COCOC(=O)C(O)O	hydrolysis of the C(=O)-O bond	0.037